# Calculated proton affinities (gas phase, 298.15 K, ±0.4 kcal/mol)

## Cc1ncc[nH]1

ion formed: atom | proton affinity (kcal/mol)
Cc1[nH]cc[nH+]1: N | 230.8

## Fc1c[nH]c(Br)n1

Fc1c[nH]c(Br)[nH+]1: N | 211.3